Calculated bond lengths and angles (gas phase, atoms numbered as in the SMILES, hydrogens last)

C[C@@H]1CC[C@@H](C(N)=O)C1:

{"bond": "C1-C2", "length_angstrom": 1.517}
{"bond": "C2-C3", "length_angstrom": 1.526}
{"bond": "C3-C4", "length_angstrom": 1.529}
{"bond": "C4-C5", "length_angstrom": 1.546}
{"bond": "C5-C6", "length_angstrom": 1.515}
{"bond": "C6-N7", "length_angstrom": 1.361}
{"bond": "C6=O8", "length_angstrom": 1.217}
{"bond": "C5-C9", "length_angstrom": 1.552}
{"bond": "C9-C2", "length_angstrom": 1.529}

{"angle": "C1-C2-C3", "value_degrees": 114.8}
{"angle": "C1-C2-C9", "value_degrees": 113.8}
{"angle": "C3-C2-C9", "value_degrees": 102.0}
{"angle": "C2-C3-C4", "value_degrees": 103.4}
{"angle": "C3-C4-C5", "value_degrees": 105.3}
{"angle": "C4-C5-C6", "value_degrees": 111.8}
{"angle": "C4-C5-C9", "value_degrees": 105.2}
{"angle": "C6-C5-C9", "value_degrees": 109.3}
{"angle": "C5-C6-N7", "value_degrees": 115.4}
{"angle": "C5-C6-O8", "value_degrees": 122.8}
{"angle": "N7-C6-O8", "value_degrees": 121.8}
{"angle": "C5-C9-C2", "value_degrees": 105.3}

C[C@@H]1CC[C@H](C(N)=O)C1:

{"bond": "C1-C2", "length_angstrom": 1.517}
{"bond": "C2-C3", "length_angstrom": 1.526}
{"bond": "C3-C4", "length_angstrom": 1.528}
{"bond": "C4-C5", "length_angstrom": 1.558}
{"bond": "C5-C6", "length_angstrom": 1.514}
{"bond": "C6-N7", "length_angstrom": 1.360}
{"bond": "C6=O8", "length_angstrom": 1.217}
{"bond": "C5-C9", "length_angstrom": 1.540}
{"bond": "C9-C2", "length_angstrom": 1.529}

{"angle": "C1-C2-C3", "value_degrees": 114.6}
{"angle": "C1-C2-C9", "value_degrees": 113.8}
{"angle": "C3-C2-C9", "value_degrees": 101.7}
{"angle": "C2-C3-C4", "value_degrees": 103.7}
{"angle": "C3-C4-C5", "value_degrees": 105.1}
{"angle": "C4-C5-C6", "value_degrees": 109.9}
{"angle": "C4-C5-C9", "value_degrees": 105.1}
{"angle": "C6-C5-C9", "value_degrees": 111.8}
{"angle": "C5-C6-N7", "value_degrees": 115.6}
{"angle": "C5-C6-O8", "value_degrees": 122.5}
{"angle": "N7-C6-O8", "value_degrees": 121.9}
{"angle": "C5-C9-C2", "value_degrees": 105.5}